Enthalpies of isomers, computed (isolated molecules, 298.15 K)

C6H10ClNO (±0.19 kcal/mol):

| isomer | ΔH relative to the lowest isomer listed (kcal/mol) |
| --- | --- |
| NC[C@@H]1CC[C@@H](Cl)C1=O | 0.0 |
| NC[C@@H]1CC[C@H](Cl)C1=O | 0.1 |

C14H18N2O2 (±0.3 kcal/mol):

| isomer | ΔH relative to the lowest isomer listed (kcal/mol) |
| --- | --- |
| C=C[C@@H](NC(C)=O)OC/C=C\c1ccc(N)cc1 | 1.9 |
| C=C[C@@H](NC(C)=O)OC/C=C/c1ccc(N)cc1 | 0.0 |

C10H10N6O2 (±0.3 kcal/mol):

| isomer | ΔH relative to the lowest isomer listed (kcal/mol) |
| --- | --- |
| CC(=O)n1nc(CO)c(/N=C/c2cnccn2)n1 | 0.0 |
| CC(=O)n1nc(CO)c(/N=C\c2cnccn2)n1 | 5.7 |

C7H11NO (±0.4 kcal/mol):

| isomer | ΔH relative to the lowest isomer listed (kcal/mol) |
| --- | --- |
| C=C(C)C/C(C=O)=N\C | 30.2 |
| CC#CC/C(=N\C)OC | 52.3 |
| CC#C/C(CCO)=N\C | 48.2 |
| CC(C)[C@@H](C#N)CC=O | 7.9 |
| C#C/C(CCCO)=N/C | 59.1 |
| C=CC[C@@H](C#N)COC | 31.9 |
| C/N=C(/CC=O)C1CC1 | 40.0 |
| C/N=C(/C=O)CC1CC1 | 39.6 |
| C=C(C)[C@@H](C#N)CCO | 19.3 |
| CC[C@@H](C#N)CC(C)=O | 1.3 |
| C=CCC/C(C=O)=N\C | 33.9 |
| CC(=O)CC[C@@H](C)C#N | 0.0 |